Geometry, calculated (isolated molecules, Å, at the energy minimum):

26
C8H14O3S
C 1.063 -1.966 0.345
C -0.480 0.022 0.058
O 0.305 -2.718 -0.222
H 1.584 -0.429 -1.751
O -0.749 -1.070 2.448
H -1.920 -2.584 0.373
H -1.553 1.859 -0.276
C 0.408 2.014 -1.190
C -2.565 -1.786 0.725
C 1.886 0.032 -0.806
H -0.877 -0.456 -0.841
C -0.530 1.543 -0.084
S -1.572 -0.500 1.415
H -3.164 -1.367 -0.078
H 2.208 2.004 -0.016
H 1.945 -2.358 0.879
H 2.492 1.871 -1.745
C 1.835 1.548 -0.937
C 0.944 -0.466 0.305
H -0.238 1.998 0.865
O -2.448 0.592 1.735
H 0.368 3.101 -1.259
H 1.295 -0.076 1.264
H -3.205 -2.122 1.537
H 2.902 -0.305 -0.594
H 0.064 1.621 -2.151
SMILES: CS(=O)(=O)[C@H]1CCCC[C@@H]1C=O